Computed vibrations (gas phase, harmonic):

C=C(C)CN(C)/C=C/OC(F)(F)F, C8H12F3NO:

Harmonic vibrations (cm^-1): 20, 42, 48, 76, 86, 133, 180, 203, 234, 248, 280, 306, 337, 392, 412, 424, 441, 494, 496, 586, 629, 680, 703, 713, 770, 858, 886, 916, 928, 954, 972, 988, 1025, 1077, 1107, 1143, 1152, 1203, 1245, 1251, 1256, 1275, 1303, 1341, 1366, 1391, 1414, 1423, 1441, 1459, 1484, 1490, 1500, 1506, 1518, 1713, 1722, 2956, 2983, 3028, 3059, 3086, 3086, 3133, 3145, 3150, 3192, 3240, 3242
Zero-point energy: 123.7 kcal/mol
Entropy at 298.15 K (vibrations below 60 cm^-1 counted as 60): 495.9 J/(mol K)
Rotational constants (GHz): 2.206, 0.267, 0.259

C=C(C)CN(C)/C=C/Oc1ccccc1, C13H17NO:

Harmonic vibrations (cm^-1): 22, 34, 39, 68, 86, 124, 178, 197, 227, 237, 250, 272, 304, 374, 391, 409, 420, 430, 486, 514, 557, 599, 616, 635, 703, 724, 766, 784, 828, 831, 839, 902, 904, 921, 944, 966, 979, 992, 996, 1015, 1043, 1053, 1070, 1097, 1099, 1133, 1150, 1170, 1186, 1220, 1246, 1274, 1317, 1322, 1330, 1353, 1360, 1370, 1409, 1416, 1453, 1460, 1480, 1488, 1491, 1492, 1500, 1519, 1529, 1638, 1650, 1703, 1722, 2974, 3029, 3034, 3075, 3086, 3090, 3127, 3130, 3138, 3181, 3182, 3189, 3191, 3204, 3209, 3213, 3227
Zero-point energy: 171.0 kcal/mol
Entropy at 298.15 K (vibrations below 60 cm^-1 counted as 60): 515.7 J/(mol K)
Rotational constants (GHz): 1.354, 0.254, 0.233

C=C/C=C/N(C)CC(C)(C)C, C10H19N:

Harmonic vibrations (cm^-1): 34, 44, 97, 135, 154, 170, 221, 233, 259, 265, 284, 300, 306, 332, 366, 372, 390, 423, 470, 528, 626, 660, 751, 821, 874, 881, 923, 934, 946, 954, 955, 960, 970, 1022, 1051, 1069, 1114, 1149, 1192, 1210, 1251, 1260, 1292, 1316, 1321, 1330, 1370, 1386, 1402, 1402, 1432, 1433, 1456, 1471, 1480, 1487, 1490, 1492, 1495, 1512, 1514, 1525, 1533, 1655, 1695, 2998, 3012, 3022, 3024, 3029, 3049, 3063, 3095, 3098, 3099, 3106, 3112, 3117, 3134, 3138, 3148, 3161, 3178, 3241
Zero-point energy: 170.5 kcal/mol
Entropy at 298.15 K (vibrations below 60 cm^-1 counted as 60): 474.7 J/(mol K)
Rotational constants (GHz): 2.182, 0.492, 0.453